**Reaction thermochemistry (calculated, isolated molecules, 298.15 K, ±3 kJ/mol)**

reaction: reaction enthalpy (kJ/mol), Gibbs energy of reaction (kJ/mol)
Clc1nsc2c1CNCN2 + Cl → c1nsc2c1CNCN2 + ClCl: 129, 127
ClC1NCc2cnsc2N1 + Cl → c1nsc2c1CNCN2 + ClCl: 148, 146
ClC1NCNc2sncc21 + Cl → c1nsc2c1CNCN2 + ClCl: 138, 137
O=[N+]([O-])c1nsc2c1CNCN2 + O → c1nsc2c1CNCN2 + O[N+](=O)[O-]: 118, 112
ClC1NCc2cnsc2S1 + Cl → c1nsc2c1CNCS2 + ClCl: 118, 115
ClC1NCSc2sncc21 + Cl → c1nsc2c1CNCS2 + ClCl: 134, 131
Clc1nsc2c1CNCS2 + Cl → c1nsc2c1CNCS2 + ClCl: 127, 125
O=S1CNCc2cnsc21 + O → c1nsc2c1CNCS2 + OO: 197, 192
ClC1CNc2cnsc21 + Cl → c1nsc2c1NCC2 + ClCl: 121, 119
Clc1nsc2c1NCC2 + Cl → c1nsc2c1NCC2 + ClCl: 124, 122
ClC1Cc2sncc2N1 + Cl → c1nsc2c1NCC2 + ClCl: 141, 139
O=[N+]([O-])c1nsc2c1NCC2 + O → c1nsc2c1NCC2 + O[N+](=O)[O-]: 121, 115
ClC1COc2cnsc21 + Cl → c1nsc2c1OCC2 + ClCl: 120, 118
ClC1Cc2sncc2O1 + Cl → c1nsc2c1OCC2 + ClCl: 132, 129